Bond dissociation enthalpies (computed, gas phase, 298.15 K, from a machine-learned potential, ±2 kJ/mol)

C=CCC(C=C)CC(C=C)B(O)O:

| bond | radicals formed | bond dissociation enthalpy (kJ/mol) |
| --- | --- | --- |
| C-C | [CH2]C=C + C=C[CH]CC(C=C)B(O)O | 250 |
| C-C | [CH2]C(C=C)CC=C + C=C[CH]B(O)O | 300 |
| C-C | C=C[CH]CC=C + [CH2]C(C=C)B(O)O | 312 |
| C-H | C=CCC(C=C)C[C](C=C)B(O)O + [H] | 342 |
| C-H | C=CC[C](C=C)CC(C=C)B(O)O + [H] | 356 |
| C-H | C=C[CH]C(C=C)CC(C=C)B(O)O + [H] | 357 |
| C-B | C=C[CH]CC(C=C)CC=C + O[B]O | 368 |
| C-C | C=CCC(C=C)C[CH]B(O)O + [CH]=C | 395 |
| C-H | C=CCC([CH]C(C=C)B(O)O)C=C + [H] | 415 |
| C-C | C=CC[CH]CC(C=C)B(O)O + [CH]=C | 416 |
| C-C | [CH]=C + [CH2]C(C=C)CC(C=C)B(O)O | 424 |
| C-H | C=[C]C(CC(C=C)CC=C)B(O)O + [H] | 445 |
| C-H | C=[C]CC(C=C)CC(C=C)B(O)O + [H] | 455 |
| C-H | C=[C]C(CC=C)CC(C=C)B(O)O + [H] | 456 |
| C-H | [CH]=CC(CC(C=C)CC=C)B(O)O + [H] | 462 |
| C-H | [CH]=CCC(C=C)CC(C=C)B(O)O + [H] | 466 |
| C-H | [CH]=CC(CC=C)CC(C=C)B(O)O + [H] | 467 |
| O-H | C=CCC(C=C)CC(C=C)B([O])O + [H] | 475 |
| B-O | C=CCC(C=C)CC([B]O)C=C + [OH] | 628 |

C=CCC(C=C)CC(C=C)C(F)(F)F:

| bond | radicals formed | bond dissociation enthalpy (kJ/mol) |
| --- | --- | --- |
| C-C | [CH2]C=C + C=C[CH]CC(C=C)C(F)(F)F | 258 |
| C-C | C=C[CH]CC=C + [CH2]C(C=C)C(F)(F)F | 322 |
| C-C | [CH2]C(C=C)CC=C + C=C[CH]C(F)(F)F | 328 |
| C-H | C=CC[C](C=C)CC(C=C)C(F)(F)F + [H] | 352 |
| C-H | C=C[CH]C(C=C)CC(C=C)C(F)(F)F + [H] | 359 |
| C-C | C=C[CH]CC(C=C)CC=C + F[C](F)F | 361 |
| C-H | C=CCC(C=C)C[C](C=C)C(F)(F)F + [H] | 365 |
| C-H | C=CCC([CH]C(C=C)C(F)(F)F)C=C + [H] | 419 |
| C-C | C=CC[CH]CC(C=C)C(F)(F)F + [CH]=C | 420 |
| C-C | [CH]=C + [CH2]C(C=C)CC(C=C)C(F)(F)F | 423 |
| C-C | C=CCC(C=C)C[CH]C(F)(F)F + [CH]=C | 423 |
| C-H | C=[C]CC(C=C)CC(C=C)C(F)(F)F + [H] | 451 |
| C-H | C=[C]C(CC=C)CC(C=C)C(F)(F)F + [H] | 452 |
| C-H | C=[C]C(CC(C=C)CC=C)C(F)(F)F + [H] | 458 |
| C-H | [CH]=CC(CC=C)CC(C=C)C(F)(F)F + [H] | 465 |
| C-H | [CH]=CCC(C=C)CC(C=C)C(F)(F)F + [H] | 465 |
| C-H | [CH]=CC(CC(C=C)CC=C)C(F)(F)F + [H] | 467 |
| C-F | C=CCC(C=C)CC(C=C)[C](F)F + [F] | 535 |

C=CCC(C=C)CC(C=C)CC=C:

| bond | radicals formed | bond dissociation enthalpy (kJ/mol) |
| --- | --- | --- |
| C-C | [CH2]C=C + C=C[CH]CC(C=C)CC=C | 247 |
| C-C | C=C[CH]CC=C + [CH2]C(C=C)CC=C | 313 |
| C-H | C=CC[C](C=C)CC(C=C)CC=C + [H] | 351 |
| C-H | C=C[CH]C(C=C)CC(C=C)CC=C + [H] | 356 |
| C-C | C=CC[CH]CC(C=C)CC=C + [CH]=C | 413 |
| C-H | C=CCC([CH]C(C=C)CC=C)C=C + [H] | 414 |
| C-C | [CH]=C + [CH2]C(C=C)CC(C=C)CC=C | 415 |
| C-H | C=[C]CC(C=C)CC(C=C)CC=C + [H] | 448 |
| C-H | C=[C]C(CC=C)CC(C=C)CC=C + [H] | 450 |
| C-H | [CH]=CCC(C=C)CC(C=C)CC=C + [H] | 462 |
| C-H | [CH]=CC(CC=C)CC(C=C)CC=C + [H] | 466 |

C=CCCC(Br)C=C:

| bond | radicals formed | bond dissociation enthalpy (kJ/mol) |
| --- | --- | --- |
| C-Br | C=C[CH]CCC=C + [Br] | 244 |
| C-C | [CH2]C=C + [CH2]C(Br)C=C | 307 |
| C-C | [CH2]CC=C + C=C[CH]Br | 322 |
| C-H | C=CCC[C](Br)C=C + [H] | 358 |
| C-H | C=C[CH]CC(Br)C=C + [H] | 360 |
| C-H | C=CC[CH]C(Br)C=C + [H] | 403 |
| C-C | C=CCC[CH]Br + [CH]=C | 420 |
| C-C | [CH]=C + [CH2]CC(Br)C=C | 423 |
| C-H | C=[C]CCC(Br)C=C + [H] | 451 |
| C-H | C=[C]C(Br)CCC=C + [H] | 460 |
| C-H | [CH]=CCCC(Br)C=C + [H] | 467 |
| C-H | [CH]=CC(Br)CCC=C + [H] | 469 |